# Effects of one substituent, computed (gas phase, 298.15 K, ±0.5 kcal/mol)

## Bond dissociation enthalpy

| substituent | molecule | product | bond dissociation enthalpy (kcal/mol) |
| --- | --- | --- | --- |
| methoxycarbonyl | COC(=O)c1cccc(S(=O)(=O)NCC#N)c1 | COC(=O)c1[c]c(S(=O)(=O)NCC#N)ccc1 + [H] | 115.1 |
| cyano | N#CCNS(=O)(=O)c1cccc(C#N)c1 | N#CCNS(=O)(=O)c1[c]c(C#N)ccc1 + [H] | 115.9 |
| acetoxy | CC(=O)Oc1cccc(S(=O)(=O)NCC#N)c1 | CC(=O)Oc1[c]c(S(=O)(=O)NCC#N)ccc1 + [H] | 113.9 |
| methylthio | CSc1cccc(S(=O)(=O)NCC#N)c1 | CSc1[c]c(S(=O)(=O)NCC#N)ccc1 + [H] | 113.4 |
| methoxy | COc1cccc(S(=O)(=O)NCC#N)c1 | COc1[c]c(S(=O)(=O)NCC#N)ccc1 + [H] | 114.2 |

## Deprotonation enthalpy

| substituent | molecule | product | deprotonation enthalpy (kcal/mol) |
| --- | --- | --- | --- |
| ethyl | CCCC(=O)c1cccc(Cl)c1 | CC[CH-]C(=O)c1cccc(Cl)c1 | 355.5 |
| methyl | CCC(=O)c1cccc(Cl)c1 | C[CH-]C(=O)c1cccc(Cl)c1 | 357.0 |
| aminomethyl | NCCC(=O)c1cccc(Cl)c1 | NC[CH-]C(=O)c1cccc(Cl)c1 | 352.1 |
| benzyl | O=C(CCc1ccccc1)c1cccc(Cl)c1 | O=C([CH-]Cc1ccccc1)c1cccc(Cl)c1 | 350.8 |
| methylthio | CSCC(=O)c1cccc(Cl)c1 | CS[CH-]C(=O)c1cccc(Cl)c1 | 347.0 |

## Proton affinity

| substituent | molecule | product | proton affinity (kcal/mol) |
| --- | --- | --- | --- |
| H | COCOCc1ccccc1 | COC[OH+]Cc1ccccc1 | 198.7 |
| cyclobutyl | c1ccc(COCOCC2CCC2)cc1 | c1ccc(C[OH+]COCC2CCC2)cc1 | 200.4 |
| 4-aminophenyl | Nc1ccc(COCOCc2ccccc2)cc1 | Nc1ccc(COC[OH+]Cc2ccccc2)cc1 | 212.8 |
| acetyl | CC(=O)COCOCc1ccccc1 | CC(=O)COC[OH+]Cc1ccccc1 | 215.8 |
| allyl | C=CCCOCOCc1ccccc1 | C=CCCOC[OH+]Cc1ccccc1 | 209.1 |